Conformers, computed (gas phase, atoms numbered as in the SMILES, hydrogens last, from a machine-learned potential, ±0.004 eV)

Nc1ccc(C=O)nc1:

{"conformer": "1", "shape": "H10-N1-C2-C3 -160°; C4-C5-C6-O7 0°", "energy_above_the_lowest_ev": 0.000}
{"conformer": "2", "shape": "H10-N1-C2-C3 160°; C4-C5-C6-O7 -180°", "energy_above_the_lowest_ev": 0.185}

CC(=O)NC(=O)CCC(=O)Cl:

{"conformer": "1", "shape": "C1-C2-N4-C5 -178°; C2-N4-C5-O6 -177°; N4-C5-C7-C8 174°; C5-C7-C8-C9 -69°; C7-C8-C9-O10 -8°", "energy_above_the_lowest_ev": 0.000}
{"conformer": "2", "shape": "C1-C2-N4-C5 1°; C2-N4-C5-O6 0°; N4-C5-C7-C8 163°; C5-C7-C8-C9 -67°; C7-C8-C9-O10 -6°", "energy_above_the_lowest_ev": 0.010}
{"conformer": "3", "shape": "C1-C2-N4-C5 -1°; C2-N4-C5-O6 0°; N4-C5-C7-C8 178°; C5-C7-C8-C9 -180°; C7-C8-C9-O10 0°", "energy_above_the_lowest_ev": 0.048}
{"conformer": "4", "shape": "C1-C2-N4-C5 180°; C2-N4-C5-O6 -179°; N4-C5-C7-C8 179°; C5-C7-C8-C9 -178°; C7-C8-C9-O10 0°", "energy_above_the_lowest_ev": 0.053}

CC(C)[SiH2]OCS:

{"conformer": "1", "shape": "C1-C2-Si4-O5 -56°; C2-Si4-O5-C6 180°; Si4-O5-C6-S7 -177°; O5-C6-S7-H19 -71°", "energy_above_the_lowest_ev": 0.000}
{"conformer": "2", "shape": "C1-C2-Si4-O5 -179°; C2-Si4-O5-C6 -177°; Si4-O5-C6-S7 179°; O5-C6-S7-H19 -71°", "energy_above_the_lowest_ev": 0.001}
{"conformer": "3", "shape": "C1-C2-Si4-O5 62°; C2-Si4-O5-C6 179°; Si4-O5-C6-S7 176°; O5-C6-S7-H19 71°", "energy_above_the_lowest_ev": 0.001}
{"conformer": "4", "shape": "C1-C2-Si4-O5 57°; C2-Si4-O5-C6 63°; Si4-O5-C6-S7 -166°; O5-C6-S7-H19 -69°", "energy_above_the_lowest_ev": 0.022}
{"conformer": "5", "shape": "C1-C2-Si4-O5 56°; C2-Si4-O5-C6 66°; Si4-O5-C6-S7 179°; O5-C6-S7-H19 72°", "energy_above_the_lowest_ev": 0.026}

C#CCC1=C[C@H]2C=CC[C@@H]1C2:

{"conformer": "1", "shape": "C2-C3-C4-C5 4°", "energy_above_the_lowest_ev": 0.000}
{"conformer": "2", "shape": "C2-C3-C4-C5 127°", "energy_above_the_lowest_ev": 0.009}
{"conformer": "3", "shape": "C2-C3-C4-C5 -120°", "energy_above_the_lowest_ev": 0.021}

N=C(CCF)CC(=O)O:

{"conformer": "1", "shape": "N1-C2-C3-C4 -15°; C2-C3-C4-F5 66°; N1-C2-C6-C7 -14°; C2-C6-C7-O8 -167°; C6-C7-O9-H17 -6°; hydrogen bond O9-H···N1 1.72 Å", "energy_above_the_lowest_ev": 0.000}
{"conformer": "2", "shape": "N1-C2-C3-C4 141°; C2-C3-C4-F5 -56°; N1-C2-C6-C7 122°; C2-C6-C7-O8 13°; C6-C7-O9-H17 -179°", "energy_above_the_lowest_ev": 0.042}
{"conformer": "3", "shape": "N1-C2-C3-C4 0°; C2-C3-C4-F5 -180°; N1-C2-C6-C7 -1°; C2-C6-C7-O8 0°; C6-C7-O9-H17 -180°; hydrogen bond N1-H···O8 2.04 Å", "energy_above_the_lowest_ev": 0.053}
{"conformer": "4", "shape": "N1-C2-C3-C4 56°; C2-C3-C4-F5 -68°; N1-C2-C6-C7 -117°; C2-C6-C7-O8 -6°; C6-C7-O9-H17 -180°", "energy_above_the_lowest_ev": 0.054}
{"conformer": "5", "shape": "N1-C2-C3-C4 6°; C2-C3-C4-F5 180°; N1-C2-C6-C7 -107°; C2-C6-C7-O8 -1°; C6-C7-O9-H17 -180°", "energy_above_the_lowest_ev": 0.065}

CC#CC=C=CCCN:

{"conformer": "1", "shape": "C5-C6-C7-C8 -105°; C6-C7-C8-N9 68°; C7-C8-N9-H19 -58°", "energy_above_the_lowest_ev": 0.000}
{"conformer": "2", "shape": "C5-C6-C7-C8 112°; C6-C7-C8-N9 -64°; C7-C8-N9-H19 56°", "energy_above_the_lowest_ev": 0.004}
{"conformer": "3", "shape": "C5-C6-C7-C8 -114°; C6-C7-C8-N9 -178°; C7-C8-N9-H19 -59°", "energy_above_the_lowest_ev": 0.031}
{"conformer": "4", "shape": "C5-C6-C7-C8 -116°; C6-C7-C8-N9 -178°; C7-C8-N9-H19 58°", "energy_above_the_lowest_ev": 0.031}
{"conformer": "5", "shape": "C5-C6-C7-C8 -113°; C6-C7-C8-N9 -176°; C7-C8-N9-H19 -65°", "energy_above_the_lowest_ev": 0.034}